## Calculated reaction energies (isolated molecules, 298.15 K, ±0.02 to 0.05 eV)

{"reaction": "COC1CCC(=O)C(C(C)C)C1 + chlorine (ClCl) -> COC1CCC(=O)C(C(C)(C)Cl)C1 + hydrogen chloride (Cl)", "delta_h_ev": -1.391, "gibbs_energy_of_reaction_ev": -1.349, "log10_k": 22.8}
{"reaction": "C=CCc1c(F)cc(C)c2c1NCS2 + bromine (BrBr) -> Cc1cc(F)c(CC(Br)CBr)c2c1SCN2", "delta_h_ev": -1.305, "gibbs_energy_of_reaction_ev": -0.765, "log10_k": 12.9}
{"reaction": "NCc1cncc(C2CC2)c1 + chlorine (ClCl) -> NCc1cnc(Cl)c(C2CC2)c1 + hydrogen chloride (Cl)", "delta_h_ev": -1.328, "gibbs_energy_of_reaction_ev": -1.304, "log10_k": 22.0}
{"reaction": "COC(=O)c1nccc(-c2ccc(Cl)cc2)n1 + nitric acid (O[N+](=O)[O-]) -> COC(=O)c1nccc(-c2ccc(Cl)cc2[N+](=O)[O-])n1 + water (O)", "delta_h_ev": -1.009, "gibbs_energy_of_reaction_ev": -0.933, "log10_k": 15.8}
{"reaction": "OCC#CCCl + water (O) -> OCC#CCO + hydrogen chloride (Cl)", "delta_h_ev": 0.218, "gibbs_energy_of_reaction_ev": 0.250, "log10_k": -4.2}
{"reaction": "O=C1C=C(c2ccccc2)C(=O)O1 + nitric acid (O[N+](=O)[O-]) -> O=C1C=C(c2ccccc2[N+](=O)[O-])C(=O)O1 + water (O)", "delta_h_ev": -1.084, "gibbs_energy_of_reaction_ev": -1.008, "log10_k": 17.0}